Proton affinities (calculated, gas phase, 298.15 K, from a machine-learned potential, ±1.8 kJ/mol)

CS(=O)C(Cl)CO

ion formed	atom	proton affinity (kJ/mol)
CS(=[OH+])C(Cl)CO	O	875

CSC(C)Cl

ion formed	atom	proton affinity (kJ/mol)
C[SH+]C(C)Cl	S	811

CSCC(C)Cl

ion formed	atom	proton affinity (kJ/mol)
C[SH+]CC(C)Cl	S	840

FC(F)(F)CC(S)Cl

ion formed	atom	proton affinity (kJ/mol)
FC(F)(F)CC([SH2+])Cl	S	747

FC(F)(F)OCCCl

ion formed	atom	proton affinity (kJ/mol)
FC(F)(F)[OH+]CCCl	O	697

FCCC(Cl)C1CO1

ion formed	atom	proton affinity (kJ/mol)
FCCC(Cl)C1C[OH+]1	O	812

N#CC(Cl)CB(O)O

ion formed	atom	proton affinity (kJ/mol)
[NH+]#CC(Cl)CB(O)O	N	792
N#CC(Cl)CB(O)[OH2+]	O	758

N#CCC(Cl)C#N

ion formed	atom	proton affinity (kJ/mol)
N#CC(Cl)CC#[NH+]	N	753
N#CCC(Cl)C#[NH+]	N	738

N#CCC(Cl)CO

ion formed	atom	proton affinity (kJ/mol)
[NH+]#CCC(Cl)CO	N	802
N#CCC(Cl)C[OH2+]	O	775